Calculated geometry (isolated molecules, Å, at the energy minimum)

37
C14H16ClFN2O3
N 3.3287 4.3836 2.0161
H 1.1982 2.5469 2.9573
C 1.8021 -0.2881 -1.2239
C 2.3399 1.7566 -0.0228
Cl -1.2696 -0.9618 -3.1058
C 0.4374 -0.1705 -0.5419
H -5.9112 -4.7731 0.3729
O 2.5572 4.9539 3.0650
N -0.2943 -1.4406 -0.6169
H -1.4237 -3.6534 -1.3827
C -2.1424 -2.8437 -1.2804
H 3.3965 5.0957 1.2976
H -2.0599 -3.1313 0.8685
C -2.5670 -0.6211 -0.6735
C 1.5022 1.4458 0.9889
H 0.3143 -2.1985 -0.8944
H -2.2244 0.3408 -0.3013
F -3.6037 -0.3827 -1.5432
O -3.0062 -1.3873 0.3816
H 2.4184 -0.9821 -0.6439
C -5.0156 -4.2070 0.3055
H -0.4025 0.5123 1.3266
C -4.0088 -3.5507 0.2282
C 2.6433 3.2717 1.5096
H 0.9625 -0.5681 1.5016
H 3.1601 4.9216 3.8112
C -1.4923 -1.4738 -1.3658
H -2.9091 -2.9372 -2.0440
C -2.7700 -2.7890 0.1168
C 1.6961 2.4457 2.0109
H 1.6664 -0.7094 -2.2203
H -0.1339 0.5879 -1.0848
C 0.5802 0.2725 0.9161
H 3.5710 0.9227 -1.5507
C 2.5142 1.0653 -1.3211
H 2.0861 1.6564 -2.1353
O 3.0598 2.8897 0.2781

Structure: C#C[C@H]1C[C@](Cl)(N[C@@H]2CCc3oc(NO)cc3C2)[C@@H](F)O1

23
C8H10F2O3
H 4.1038 1.7903 0.7579
H 0.8976 -0.8530 2.3665
H -4.3938 -1.9856 -2.6836
O -1.3564 0.7315 -0.0651
H -0.2525 0.4657 2.0950
C -1.0917 -0.4448 -0.1056
C -3.3191 -1.9283 -2.8560
C 2.3568 1.4400 1.9435
F -2.8193 -3.1853 -2.7915
O -0.1831 -1.0426 0.6767
C 3.4065 2.3565 1.3754
H -1.4191 -2.4609 -0.9439
H 3.9398 2.8530 2.1793
C 0.4800 -0.1832 1.6231
C -1.7210 -1.4276 -1.0202
O 2.1515 1.3513 3.1345
F -3.1317 -1.4808 -4.1270
H 2.9347 3.0981 0.7305
H 2.2539 -0.0325 0.4130
H 1.1316 1.2984 0.2033
H -2.9052 0.0292 -1.9491
C -2.6267 -1.0157 -1.9027
C 1.5635 0.6262 0.9460

Structure: CC(=O)CCOC(=O)/C=C/C(F)F